## Conformers (calculated, gas phase, atoms numbered as in the SMILES, hydrogens last, machine-learned potential, ±0.004 eV)

### CSC[P@](C)[C@@H]1CCCNC1

| conformer | shape | ΔE (eV) |
| --- | --- | --- |
| 1 | C1-S2-C3-P4 -178°; S2-C3-P4-C5 56°; C3-P4-C6-C7 -62°; P4 on C6 equatorial | 0.000 |
| 2 | C1-S2-C3-P4 -72°; S2-C3-P4-C5 -76°; C3-P4-C6-C7 -74°; P4 on C6 equatorial | 0.016 |
| 3 | C1-S2-C3-P4 -101°; S2-C3-P4-C5 52°; C3-P4-C6-C7 -61°; P4 on C6 equatorial | 0.029 |
| 4 | C1-S2-C3-P4 67°; S2-C3-P4-C5 174°; C3-P4-C6-C7 29°; P4 on C6 equatorial | 0.037 |
| 5 | C1-S2-C3-P4 69°; S2-C3-P4-C5 -165°; C3-P4-C6-C7 -65°; P4 on C6 equatorial | 0.038 |

### CSC[P@](C)[C@H]1CCOC1

| conformer | shape | ΔE (eV) |
| --- | --- | --- |
| 1 | C1-S2-C3-P4 -179°; S2-C3-P4-C5 53°; C3-P4-C6-C7 -179° | 0.000 |
| 2 | C1-S2-C3-P4 71°; S2-C3-P4-C5 175°; C3-P4-C6-C7 57° | 0.044 |
| 3 | C1-S2-C3-P4 -179°; S2-C3-P4-C5 58°; C3-P4-C6-C7 -175° | 0.051 |
| 4 | C1-S2-C3-P4 176°; S2-C3-P4-C5 -75°; C3-P4-C6-C7 175° | 0.052 |
| 5 | C1-S2-C3-P4 -174°; S2-C3-P4-C5 -174°; C3-P4-C6-C7 171° | 0.057 |

### CSC[P@](C)[C@@H]1CCOC1

| conformer | shape | ΔE (eV) |
| --- | --- | --- |
| 1 | C1-S2-C3-P4 -179°; S2-C3-P4-C5 54°; C3-P4-C6-C7 -67° | 0.000 |
| 2 | C1-S2-C3-P4 -73°; S2-C3-P4-C5 -76°; C3-P4-C6-C7 -77° | 0.001 |
| 3 | C1-S2-C3-P4 69°; S2-C3-P4-C5 -178°; C3-P4-C6-C7 -82° | 0.019 |
| 4 | C1-S2-C3-P4 -99°; S2-C3-P4-C5 49°; C3-P4-C6-C7 -69° | 0.030 |
| 5 | C1-S2-C3-P4 177°; S2-C3-P4-C5 -76°; C3-P4-C6-C7 -75° | 0.056 |

### CSC[P@](C)[C@H]1CN(CN)CC[C@@H]2C[C@H]21

| conformer | shape | ΔE (eV) |
| --- | --- | --- |
| 1 | C1-S2-C3-P4 -72°; S2-C3-P4-C5 -78°; C3-P4-C6-C7 163°; C7-N8-C9-N10 -65°; N8-C9-N10-H29 -69° | 0.000 |
| 2 | C1-S2-C3-P4 -72°; S2-C3-P4-C5 -77°; C3-P4-C6-C7 163°; C7-N8-C9-N10 70°; N8-C9-N10-H29 -76° | 0.040 |
| 3 | C1-S2-C3-P4 -180°; S2-C3-P4-C5 51°; C3-P4-C6-C7 166°; C7-N8-C9-N10 -160°; N8-C9-N10-H29 47° | 0.045 |
| 4 | C1-S2-C3-P4 175°; S2-C3-P4-C5 -81°; C3-P4-C6-C7 164°; C7-N8-C9-N10 -71°; N8-C9-N10-H29 71° | 0.055 |
| 5 | C1-S2-C3-P4 -96°; S2-C3-P4-C5 46°; C3-P4-C6-C7 164°; C7-N8-C9-N10 140°; N8-C9-N10-H29 -46° | 0.083 |

### CSC[P@](C)[C@H]1CN(CN)CC[C@@H]2C[C@@H]21

| conformer | shape | ΔE (eV) |
| --- | --- | --- |
| 1 | C1-S2-C3-P4 -73°; S2-C3-P4-C5 -75°; C3-P4-C6-C7 172°; C7-N8-C9-N10 -164°; N8-C9-N10-H29 47° | 0.000 |
| 2 | C1-S2-C3-P4 169°; S2-C3-P4-C5 45°; C3-P4-C6-C7 175°; C7-N8-C9-N10 65°; N8-C9-N10-H29 -84° | 0.023 |
| 3 | C1-S2-C3-P4 177°; S2-C3-P4-C5 -75°; C3-P4-C6-C7 177°; C7-N8-C9-N10 66°; N8-C9-N10-H29 -84° | 0.080 |
| 4 | C1-S2-C3-P4 173°; S2-C3-P4-C5 -78°; C3-P4-C6-C7 59°; C7-N8-C9-N10 -68°; N8-C9-N10-H29 -71° | 0.098 |
| 5 | C1-S2-C3-P4 172°; S2-C3-P4-C5 46°; C3-P4-C6-C7 166°; C7-N8-C9-N10 71°; N8-C9-N10-H29 47° | 0.102 |